Geometry and vibrations (calculated, gas phase, Å, at the energy minimum):

CO[C@@](C)(NP(C)C)O/C(=N\O)C(=O)Nc1nnsn1, C8H15N6O4PS

35
CO[C@@](C)(NP(C)C)O/C(=N\O)C(=O)Nc1nnsn1 C8H15N6O4PS
H -0.9837 1.8700 -3.3857
H -1.8581 2.4274 -1.9439
H -0.6194 -0.3047 3.0865
H 1.7094 -2.1892 -2.1596
H -0.0274 -3.0914 -3.2727
H -1.3630 0.2315 -0.9158
N 0.1780 1.3641 4.6943
C -0.8921 2.4260 -2.4538
C -0.8511 -2.9488 -2.5727
O -0.9616 -1.5885 -2.1748
C 0.7688 -0.4815 1.6005
P 0.4231 1.6739 -1.4196
C 0.8445 1.0324 3.5342
H -0.8771 2.5525 0.4695
N -0.3522 0.2065 -0.9770
H -2.5160 -3.1278 1.7448
C 0.0700 -1.0826 -1.3840
H 2.1630 -0.6712 -1.3836
C 1.4322 -1.1464 -2.0305
N 0.2502 0.0786 2.7471
N -1.1014 -1.9401 1.7188
N 1.9665 1.6627 3.2681
H 1.4126 -0.6471 -2.9965
O 0.1572 -1.9925 -0.2149
C -0.1467 -1.5079 0.9838
H -1.7852 -3.1847 -3.0721
O 1.8365 -0.2032 1.1152
S 2.1824 2.6849 4.5066
C 0.1487 2.6443 0.1068
O -1.8734 -2.8926 1.0709
H 0.8439 2.3122 0.8759
H -0.6227 3.4554 -2.6912
H -0.7243 -3.5971 -1.7084
H 0.3531 3.6941 -0.1075
N 0.8154 2.2809 5.3414

Vibrational wavenumbers, cm⁻¹: 22, 24, 32, 40, 43, 65, 80, 87, 96, 136, 168, 176, 196, 212, 227, 232, 245, 255, 265, 268, 303, 309, 312, 335, 359, 386, 396, 416, 477, 486, 499, 519, 545, 601, 630, 635, 650, 695, 701, 716, 730, 752, 792, 806, 832, 838, 851, 877, 888, 894, 927, 962, 971, 995, 1034, 1054, 1094, 1107, 1163, 1184, 1185, 1209, 1225, 1305, 1315, 1328, 1330, 1374, 1407, 1410, 1450, 1460, 1467, 1472, 1473, 1485, 1492, 1496, 1515, 1522, 1546, 1579, 1694, 1792, 3018, 3020, 3041, 3067, 3105, 3108, 3122, 3129, 3135, 3153, 3156, 3171, 3520, 3590, 3830
Zero-point energy: 163.4 kcal/mol
Entropy at 298.15 K (vibrations below 60 cm^-1 counted as 60): 653.3 J/(mol K)
Rotational constants (GHz): 0.464, 0.180, 0.147

F[C@@H]1O[C@H]1F, C2H2F2O

7
F[C@@H]1O[C@H]1F C2H2F2O
F 0.1869 1.6835 0.6716
F 0.3205 -1.7540 -0.3681
C -0.1885 -0.6608 0.2280
O -0.9903 0.1422 -0.5955
H 0.9879 0.8104 -0.9637
H -0.5676 -0.8734 1.2171
C 0.2512 0.6522 -0.1894

Vibrational wavenumbers, cm⁻¹: 318, 324, 516, 590, 863, 978, 1097, 1124, 1165, 1203, 1298, 1351, 1514, 3202, 3204
Zero-point energy: 26.8 kcal/mol
Entropy at 298.15 K (vibrations below 60 cm^-1 counted as 60): 280.2 J/(mol K)
Rotational constants (GHz): 14.886, 3.603, 3.243